Calculated bond lengths and angles (gas phase, atoms numbered as in the SMILES, hydrogens last)

**C=C/C=C(/CCO)C(=O)c1ccc([N+](=O)[O-])cc1**

bond: length (Å)
- C1=C2: 1.339
- C2-C3: 1.454
- C3=C4: 1.343
- C4-C5: 1.506
- C5-C6: 1.529
- C6-O7: 1.410
- C4-C8: 1.498
- C8=O9: 1.220
- C8-C10: 1.493
- C10:C11: 1.395
- C11:C12: 1.389
- C12:C13: 1.385
- C13-N14: 1.472
- N14=O15: 1.221
- N14-O16: 1.221
- C13:C17: 1.389
- C17:C18: 1.385
- C18:C10: 1.398

angle: value (degrees)
- C1-C2-C3: 122.7
- C2-C3-C4: 125.6
- C3-C4-C5: 122.7
- C3-C4-C8: 120.6
- C5-C4-C8: 116.6
- C4-C5-C6: 113.8
- C5-C6-O7: 112.6
- C4-C8-O9: 119.7
- C4-C8-C10: 119.8
- O9-C8-C10: 120.5
- C8-C10-C11: 121.3
- C8-C10-C18: 118.5
- C11-C10-C18: 120.2
- C10-C11-C12: 120.2

**C=C/C=C(\CCl)C(=O)C(C)=O**

bond: length (Å)
- C1=C2: 1.341
- C2-C3: 1.448
- C3=C4: 1.352
- C4-C5: 1.494
- C5-Cl6: 1.796
- C4-C7: 1.475
- C7=O8: 1.218
- C7-C9: 1.536
- C9-C10: 1.499
- C9=O11: 1.211

angle: value (degrees)
- C1-C2-C3: 121.4
- C2-C3-C4: 125.1
- C3-C4-C5: 123.0
- C3-C4-C7: 121.7
- C5-C4-C7: 115.2
- C4-C5-Cl6: 111.1
- C4-C7-O8: 122.0
- C4-C7-C9: 121.3
- O8-C7-C9: 116.7
- C7-C9-C10: 115.2
- C7-C9-O11: 120.7
- C10-C9-O11: 123.9

**C=C/C=C(/CCl)C(=O)C(C)C**

bond: length (Å)
- C1=C2: 1.340
- C2-C3: 1.451
- C3=C4: 1.349
- C4-C5: 1.493
- C5-Cl6: 1.800
- C4-C7: 1.500
- C7=O8: 1.214
- C7-C9: 1.519
- C9-C10: 1.519
- C9-C11: 1.532

angle: value (degrees)
- C1-C2-C3: 121.0
- C2-C3-C4: 127.9
- C3-C4-C5: 119.0
- C3-C4-C7: 122.6
- C5-C4-C7: 118.3
- C4-C5-Cl6: 111.0
- C4-C7-O8: 121.2
- C4-C7-C9: 117.3
- O8-C7-C9: 121.4
- C7-C9-C10: 111.2
- C7-C9-C11: 108.4
- C10-C9-C11: 111.4